Enthalpies of homolysis (calculated, isolated molecules, 298.15 K, some bonds left out, machine-learned potential, ±0.5 kcal/mol)

**O=C=C(O)Cc1ccncc1**

bond: radicals formed; enthalpy of homolysis (kcal/mol)
- C-H: O=C=C(O)Cc1[c]cncc1 + [H] (hydrogen atom); 113.5
- C-H: O=C=C(O)Cc1c[c]ncc1 + [H] (hydrogen atom); 107.3
- C-O: O=C=[C]Cc1ccncc1 + [OH] (hydroxyl radical); 88.6
- C-C: [CH2]C(O)=C=O + [c]1ccncc1; 79.7
- C-H: O=C=C(O)[CH]c1ccncc1 + [H] (hydrogen atom); 76.8
- C-C: O=C=[C]O + [CH2]c1ccncc1; 72.5
- O-H: [O]C(=C=O)Cc1ccncc1 + [H] (hydrogen atom); 69.9

**O=C=C(S)C[N+](=O)[O-]**

- C-C: O=C=[C]S + [CH2][N+](=O)[O-]; 79.8
- C-S: O=C=[C]C[N+](=O)[O-] + [SH] (sulfanyl radical); 77.5
- S-H: O=C=C([S])C[N+](=O)[O-] + [H] (hydrogen atom); 73.8
- C-N: [CH2]C(S)=C=O + O=[N+][O-]; 50.5